Computed enthalpies of isomers (isolated molecules, 298.15 K, machine-learned potential, ±0.2 kcal/mol)

C12H18

isomer: ΔH relative to the lowest isomer listed (kcal/mol)
C#CC[C@H]1CC[C@@H](C2CC2)CC1: 1.6
C#CC[C@H]1CC[C@H](C2CC2)CC1: 0.0

C12H19N3O4S2

CCO[C@@]1(S(N)(=O)=O)CCc2c(OC)nc(C)nc2[C@@H]1S: 1.2
CCO[C@@]1(S(N)(=O)=O)CCc2c(OC)nc(C)nc2[C@H]1S: 0.0

C8H11NO2

C=CC[C@@H]1C[C@H]1/C=C/[N+](=O)[O-]: 0.0
C=CC[C@@H]1C[C@H]1/C=C\[N+](=O)[O-]: 2.1
C=CC[C@@H]1C[C@@H]1/C=C/[N+](=O)[O-]: 1.0
C=CC[C@@H]1C[C@@H]1/C=C\[N+](=O)[O-]: 3.1

C9H15NO

NC[C@@H]1CCC=C[C@@H]1[C@@H]1CO1: 1.8
NC[C@@H]1CCC=C[C@@H]1[C@H]1CO1: 0.0
NC[C@@H]1CCC=C[C@H]1[C@@H]1CO1: 0.2
NC[C@@H]1CCC=C[C@H]1[C@H]1CO1: 0.9

C5H6BrFO

O=C(/C=C\CBr)CF: 1.5
O=C(/C=C/CBr)CF: 0.0

C8H12N4O7S2

COC[C@@H](c1nnc(S(N)(=O)=O)s1)[C@H](OCC=O)[N+](=O)[O-]: 0.0
COC[C@@H](c1nnc(S(N)(=O)=O)s1)[C@@H](OCC=O)[N+](=O)[O-]: 0.2